**Conformers, computed (isolated molecules, atoms numbered as in the SMILES, hydrogens last, ±0.4 kJ/mol)**

COCc1nccc(S)n1

| conformer | shape | ΔE (kJ/mol) |
| --- | --- | --- |
| 1 | C1-O2-C3-C4 68°; O2-C3-C4-N5 -108°; C7-C8-S9-H18 179° | 0.0 |
| 2 | C1-O2-C3-C4 72°; O2-C3-C4-N5 -98°; C7-C8-S9-H18 179° | 0.2 |
| 3 | C1-O2-C3-C4 -73°; O2-C3-C4-N5 -84°; C7-C8-S9-H18 -180° | 1.1 |
| 4 | C1-O2-C3-C4 180°; O2-C3-C4-N5 -94°; C7-C8-S9-H18 179° | 1.7 |

COCc1ncccn1

| conformer | shape | ΔE (kJ/mol) |
| --- | --- | --- |
| 1 | C1-O2-C3-C4 -72°; O2-C3-C4-N5 -83° | 0.0 |
| 2 | C1-O2-C3-C4 180°; O2-C3-C4-N5 -89° | 0.8 |

COc1ccc(-c2ccnc(B(O)O)n2)cc1

| conformer | shape | ΔE (kJ/mol) |
| --- | --- | --- |
| 1 | C1-O2-C3-C4 -179°; C5-C6-C7-C8 -22°; N10-C11-B12-O13 -1°; C11-B12-O13-H25 0°; C11-B12-O14-H26 -1° | 0.0 |
| 2 | C1-O2-C3-C4 0°; C5-C6-C7-C8 -24°; N10-C11-B12-O13 179°; C11-B12-O13-H25 0°; C11-B12-O14-H26 0° | 0.5 |
| 3 | C1-O2-C3-C4 -179°; C5-C6-C7-C8 -15°; N10-C11-B12-O13 1°; C11-B12-O13-H25 0°; C11-B12-O14-H26 180°; hydrogen bond O13-H···N10 2.21 Å | 7.8 |

COc1ccc(-c2ccnc(C#N)n2)cc1

| conformer | shape | ΔE (kJ/mol) |
| --- | --- | --- |
| 1 | C1-O2-C3-C4 -180°; C5-C6-C7-C8 -14° | 0.0 |
| 2 | C1-O2-C3-C4 -179°; C5-C6-C7-C8 -165° | 0.9 |

COc1ccc(-c2nccc([C@H]3CO3)n2)cc1

| conformer | shape | ΔE (kJ/mol) |
| --- | --- | --- |
| 1 | C1-O2-C3-C4 1°; C5-C6-C7-N8 -2°; C10-C11-C12-C13 -55° | 0.0 |
| 2 | C1-O2-C3-C4 -1°; C5-C6-C7-N8 179°; C10-C11-C12-C13 -54° | 0.1 |

COc1ccc(-c2nccc(NC(C)=O)n2)cc1

| conformer | shape | ΔE (kJ/mol) |
| --- | --- | --- |
| 1 | C1-O2-C3-C4 1°; C5-C6-C7-N8 0°; C10-C11-N12-C13 -1°; C11-N12-C13-C14 -179° | 0.0 |
| 2 | C1-O2-C3-C4 -180°; C5-C6-C7-N8 -180°; C10-C11-N12-C13 0°; C11-N12-C13-C14 178° | 0.1 |
| 3 | C1-O2-C3-C4 -179°; C5-C6-C7-N8 -177°; C10-C11-N12-C13 2°; C11-N12-C13-C14 -180° | 0.4 |
| 4 | C1-O2-C3-C4 -1°; C5-C6-C7-N8 176°; C10-C11-N12-C13 -1°; C11-N12-C13-C14 -178° | 0.5 |
| 5 | C1-O2-C3-C4 0°; C5-C6-C7-N8 0°; C10-C11-N12-C13 -180°; C11-N12-C13-C14 -1° | 12.6 |